# Conformers, calculated (gas phase, atoms numbered as in the SMILES, hydrogens last, from a machine-learned potential, ±0.4 kJ/mol)

## c1ncnc(CCCC2CCC2)n1

| conformer | shape | energy above the lowest (kJ/mol) |
| --- | --- | --- |
| 1 | N4-C5-C6-C7 88°; C5-C6-C7-C8 -179°; C6-C7-C8-C9 -179°; C7-C8-C9-C10 173° | 0.00 |
| 2 | N4-C5-C6-C7 70°; C5-C6-C7-C8 58°; C6-C7-C8-C9 59°; C7-C8-C9-C10 166° | 0.12 |
| 3 | N4-C5-C6-C7 -110°; C5-C6-C7-C8 64°; C6-C7-C8-C9 -178°; C7-C8-C9-C10 67° | 0.25 |
| 4 | N4-C5-C6-C7 -105°; C5-C6-C7-C8 64°; C6-C7-C8-C9 177°; C7-C8-C9-C10 -171° | 0.65 |
| 5 | N4-C5-C6-C7 -92°; C5-C6-C7-C8 178°; C6-C7-C8-C9 62°; C7-C8-C9-C10 61° | 1.53 |

## c1ncnc(NC[C@H]2CCN[C@H]3NCCC[C@@H]3C2)n1

| conformer | shape | energy above the lowest (kJ/mol) |
| --- | --- | --- |
| 1 | N4-C5-N6-C7 4°; C5-N6-C7-C8 -164°; N6-C7-C8-C9 61°; N11 on C12 equatorial; C18 on C17 equatorial | 0.00 |
| 2 | N4-C5-N6-C7 -4°; C5-N6-C7-C8 -77°; N6-C7-C8-C9 171°; N11 on C12 equatorial; C18 on C17 equatorial | 3.03 |
| 3 | N4-C5-N6-C7 -175°; C5-N6-C7-C8 92°; N6-C7-C8-C9 -72°; N11 on C12 equatorial; C18 on C17 equatorial | 6.26 |
| 4 | N4-C5-N6-C7 -1°; C5-N6-C7-C8 -108°; N6-C7-C8-C9 58°; N11 on C12 equatorial; C18 on C17 equatorial | 6.49 |
| 5 | N4-C5-N6-C7 -4°; C5-N6-C7-C8 -103°; N6-C7-C8-C9 -65°; N11 on C12 equatorial; C18 on C17 equatorial | 7.87 |

## c1ncnc(NC[C@H]2CCN[C@@H]3NCCC[C@@H]3C2)n1

| conformer | shape | energy above the lowest (kJ/mol) |
| --- | --- | --- |
| 1 | N4-C5-N6-C7 178°; C5-N6-C7-C8 -104°; N6-C7-C8-C9 64°; N11 on C12 equatorial; C18 on C17 axial | 0.00 |
| 2 | N4-C5-N6-C7 -3°; C5-N6-C7-C8 -77°; N6-C7-C8-C9 177°; N11 on C12 axial; C18 on C17 equatorial | 0.58 |
| 3 | N4-C5-N6-C7 173°; C5-N6-C7-C8 -76°; N6-C7-C8-C9 -175°; N11 on C12 equatorial; C18 on C17 axial | 0.75 |

## c1nn[nH]c1CCCC1CCCCCC1

| conformer | shape | energy above the lowest (kJ/mol) |
| --- | --- | --- |
| 1 | N4-C5-C6-C7 -118°; C5-C6-C7-C8 64°; C6-C7-C8-C9 177°; C7-C8-C9-C10 58° | 0.00 |
| 2 | N4-C5-C6-C7 -71°; C5-C6-C7-C8 -65°; C6-C7-C8-C9 175°; C7-C8-C9-C10 67° | 0.51 |
| 3 | N4-C5-C6-C7 -98°; C5-C6-C7-C8 61°; C6-C7-C8-C9 176°; C7-C8-C9-C10 70° | 0.64 |
| 4 | N4-C5-C6-C7 -67°; C5-C6-C7-C8 -177°; C6-C7-C8-C9 -61°; C7-C8-C9-C10 -180° | 0.65 |
| 5 | N4-C5-C6-C7 76°; C5-C6-C7-C8 -180°; C6-C7-C8-C9 -176°; C7-C8-C9-C10 73° | 1.28 |

## c1nn[nH]c1NC[C@H]1COCN1

| conformer | shape | energy above the lowest (kJ/mol) |
| --- | --- | --- |
| 1 | N4-C5-N6-C7 45°; C5-N6-C7-C8 -99°; N6-C7-C8-C9 -59°; hydrogen bond N4-H···N12 2.03 Å | 0.00 |
| 2 | N4-C5-N6-C7 -53°; C5-N6-C7-C8 84°; N6-C7-C8-C9 160°; hydrogen bond N4-H···N12 2.00 Å | 7.62 |
| 3 | N4-C5-N6-C7 171°; C5-N6-C7-C8 -74°; N6-C7-C8-C9 -176° | 7.77 |
| 4 | N4-C5-N6-C7 47°; C5-N6-C7-C8 -103°; N6-C7-C8-C9 -75°; hydrogen bond N4-H···N12 2.23 Å | 9.95 |
| 5 | N4-C5-N6-C7 -175°; C5-N6-C7-C8 176°; N6-C7-C8-C9 179° | 12.15 |

## c1nn[nH]c1S[C@H]1CC[C@@H]2COC[C@H]2C1

| conformer | shape | energy above the lowest (kJ/mol) |
| --- | --- | --- |
| 1 | N4-C5-S6-C7 93°; C5-S6-C7-C8 -63°; S6 on C7 equatorial; C11 on C10 equatorial; C13 on C14 equatorial | 0.00 |
| 2 | N4-C5-S6-C7 -96°; C5-S6-C7-C8 61°; S6 on C7 equatorial; C11 on C10 equatorial; C13 on C14 equatorial | 1.29 |
| 3 | N4-C5-S6-C7 95°; C5-S6-C7-C8 175°; S6 on C7 equatorial; C11 on C10 equatorial; C13 on C14 equatorial | 1.36 |
| 4 | N4-C5-S6-C7 90°; C5-S6-C7-C8 67°; S6 on C7 equatorial; C11 on C10 equatorial; C13 on C14 equatorial | 1.79 |
| 5 | N4-C5-S6-C7 -90°; C5-S6-C7-C8 172°; S6 on C7 equatorial; C11 on C10 equatorial; C13 on C14 equatorial | 1.81 |